Isomers (calculated, isolated molecules, 298.15 K):

**C8H14S (±0.19 kcal/mol)**

| isomer | enthalpy above the lowest of these (kcal/mol) |
| --- | --- |
| C=C(C)[C@H]1CC[C@@H](S)C1 | 0.1 |
| C=C(C)[C@H]1CC[C@H](S)C1 | 0.0 |

**C5H8S2 (±0.17 kcal/mol)**

| isomer | enthalpy above the lowest of these (kcal/mol) |
| --- | --- |
| C1C[C@H]2SSC[C@H]12 | 16.6 |
| C1C[C@H]2SSC[C@@H]12 | 0.0 |

**C6H9ClO (±0.4 kcal/mol)**

| isomer | enthalpy above the lowest of these (kcal/mol) |
| --- | --- |
| C#CC[C@H](CO)CCl | 24.6 |
| C#C[C@H](CO)CCCl | 23.9 |
| C#CCC[C@H](Cl)CO | 22.3 |
| CC#CC[C@H](Cl)CO | 19.1 |
| O=C[C@H](CCl)C1CC1 | 9.3 |
| C=CCC[C@H](Cl)C=O | 2.8 |
| C=CC[C@H](C=O)CCl | 2.8 |
| C=C(C)[C@H](C=O)CCl | 0.0 |

**C10H11N7O3 (±0.9 kcal/mol)**

| isomer | enthalpy above the lowest of these (kcal/mol) |
| --- | --- |
| O=CNNc1cccc(NC/C(=N\O)c2nnno2)c1 | 94.7 |
| O=C(Nc1cccc(NO)c1)N(/C=N\O)c1nc[nH]n1 | 64.7 |
| COC(=O)n1cnc(C#N)c1OCCCc1nn[nH]n1 | 37.1 |
| CN(C)c1c(C(=O)Oc2cnc(N)nn2)cnn1C=O | 36.0 |
| O=C(NC(=O)c1cn[nH]n1)N[C@H]1Cc2ncoc2CN1 | 0.0 |

**C8H9ClOS2 (±0.5 kcal/mol)**

| isomer | enthalpy above the lowest of these (kcal/mol) |
| --- | --- |
| ClCSSCOc1ccccc1 | 10.9 |
| OCSSCc1ccc(Cl)cc1 | 0.0 |

**C15H22F3N3O3 (±0.3 kcal/mol)**

| isomer | enthalpy above the lowest of these (kcal/mol) |
| --- | --- |
| CO[C@H](NO)[C@H]1C[C@@H](C)[C@@](F)(COc2ccncn2)C[C@H]1C(F)F | 6.1 |
| CO[C@H](NO)[C@H]1C[C@H](C)[C@](F)(COc2ccncn2)C[C@@H]1C(F)F | 3.5 |
| CO[C@H](NO)[C@H]1C[C@@H](C)[C@](F)(COc2ccncn2)C[C@H]1C(F)F | 3.2 |
| CO[C@H](NO)[C@H]1C[C@@H](C)[C@](F)(COc2ccncn2)C[C@@H]1C(F)F | 0.0 |